**Electron affinities of radicals (computed, gas phase, 298.15 K, ±0.5 kcal/mol)**

radical	anion	electron affinity (kcal/mol)
CC(C)(C)[CH]C(=O)OCN	CC(C)(C)[CH-]C(=O)OCN	40.2
CC(C)(C)COC(=O)[CH]Br	CC(C)(C)COC(=O)[CH-]Br	48.2
CC(C)(C)[CH]C(=O)OC[N+](=O)[O-]	CC(C)(C)[CH-]C(=O)OC[N+](=O)[O-]	54.5
CC(C)(C)COC(=O)[CH]C(=O)O	CC(C)(C)COC(=O)[CH-]C(=O)O	72.4
CC(C)(C)COC(=O)CC([O])=O	CC(C)(C)COC(=O)CC(=O)[O-]	90.1